**Conformers, computed (isolated molecules, atoms numbered as in the SMILES, hydrogens last, ±0.1 kcal/mol)**

**Cc1ccc(C/C=C/c2cccs2)cc1**

conformer	shape	ΔE (kcal/mol)
1	C4-C5-C6-C7 90°; C5-C6-C7-C8 0°; C7-C8-C9-C10 -180°	0.00
2	C4-C5-C6-C7 121°; C5-C6-C7-C8 118°; C7-C8-C9-C10 177°	0.22
3	C4-C5-C6-C7 135°; C5-C6-C7-C8 119°; C7-C8-C9-C10 179°	0.23
4	C4-C5-C6-C7 116°; C5-C6-C7-C8 117°; C7-C8-C9-C10 179°	0.29
5	C4-C5-C6-C7 -89°; C5-C6-C7-C8 0°; C7-C8-C9-C10 0°	1.21

**CS(=O)(=O)CC(=O)Cc1ccc(C(F)(F)F)cc1**

conformer	shape	ΔE (kcal/mol)
1	C1-S2-C5-C6 66°; S2-C5-C6-O7 -94°; C5-C6-C8-C9 48°; C6-C8-C9-C10 78°; C11-C12-C13-F14 150°	0.00
2	C1-S2-C5-C6 68°; S2-C5-C6-O7 -89°; C5-C6-C8-C9 63°; C6-C8-C9-C10 67°; C11-C12-C13-F14 82°	0.04
3	C1-S2-C5-C6 69°; S2-C5-C6-O7 -88°; C5-C6-C8-C9 64°; C6-C8-C9-C10 -108°; C11-C12-C13-F14 39°	0.06
4	C1-S2-C5-C6 -70°; S2-C5-C6-O7 87°; C5-C6-C8-C9 160°; C6-C8-C9-C10 -87°; C11-C12-C13-F14 141°	0.49
5	C1-S2-C5-C6 69°; S2-C5-C6-O7 -90°; C5-C6-C8-C9 -152°; C6-C8-C9-C10 93°; C11-C12-C13-F14 14°	0.54

**CS(=O)(=O)[C@H]1CC[C@H](Br)CC1**

conformer	shape	ΔE (kcal/mol)
1	C1-S2-C5-C6 63°; S2 on C5 equatorial; Br9 on C8 equatorial	0.00
2	C1-S2-C5-C6 169°; S2 on C5 axial; Br9 on C8 axial	0.43
3	C1-S2-C5-C6 -64°; S2 on C5 equatorial; Br9 on C8 equatorial	0.47
4	C1-S2-C5-C6 -57°; S2 on C5 axial; Br9 on C8 axial	3.94
5	C1-S2-C5-C6 177°	5.11

**COCC(=O)C(=O)CC(=O)OC**

conformer	shape	ΔE (kcal/mol)
1	C1-O2-C3-C4 75°; O2-C3-C4-O5 1°; C3-C4-C6-O7 -25°; C4-C6-C8-C9 -62°; C6-C8-C9-O10 -8°	0.00
2	C1-O2-C3-C4 76°; O2-C3-C4-O5 -1°; C3-C4-C6-O7 28°; C4-C6-C8-C9 62°; C6-C8-C9-O10 11°	0.36
3	C1-O2-C3-C4 -76°; O2-C3-C4-O5 -1°; C3-C4-C6-O7 -32°; C4-C6-C8-C9 -65°; C6-C8-C9-O10 -1°	0.37
4	C1-O2-C3-C4 77°; O2-C3-C4-O5 -4°; C3-C4-C6-O7 14°; C4-C6-C8-C9 59°; C6-C8-C9-O10 -160°	0.99
5	C1-O2-C3-C4 -74°; O2-C3-C4-O5 0°; C3-C4-C6-O7 13°; C4-C6-C8-C9 61°; C6-C8-C9-O10 -162°	1.03

**CN(CC(N)=O)C(=O)CCc1ccccc1**

conformer	shape	ΔE (kcal/mol)
1	C1-N2-C3-C4 94°; N2-C3-C4-N5 -1°; C3-C4-N5-H22 171°; C1-N2-C7-O8 0°; N2-C7-C9-C10 132°	0.00
2	C1-N2-C3-C4 85°; N2-C3-C4-N5 76°; C3-C4-N5-H22 -9°; C1-N2-C7-O8 -168°; N2-C7-C9-C10 153°; hydrogen bond N5-H···O8 2.05 Å	0.45
3	C1-N2-C3-C4 -85°; N2-C3-C4-N5 -76°; C3-C4-N5-H22 9°; C1-N2-C7-O8 169°; N2-C7-C9-C10 -157°; hydrogen bond N5-H···O8 2.05 Å	0.47
4	C1-N2-C3-C4 -84°; N2-C3-C4-N5 -77°; C3-C4-N5-H22 172°; C1-N2-C7-O8 169°; N2-C7-C9-C10 -175°; hydrogen bond N5-H···O8 2.05 Å	0.85

**COc1ccc([SiH2]OCc2ccccc2)cc1**

conformer	shape	ΔE (kcal/mol)
1	C1-O2-C3-C4 0°; C5-C6-Si7-O8 -62°; C6-Si7-O8-C9 -51°; Si7-O8-C9-C10 86°; O8-C9-C10-C11 56°	0.00
2	C1-O2-C3-C4 179°; C5-C6-Si7-O8 72°; C6-Si7-O8-C9 78°; Si7-O8-C9-C10 -57°; O8-C9-C10-C11 120°	0.16
3	C1-O2-C3-C4 -179°; C5-C6-Si7-O8 -61°; C6-Si7-O8-C9 -48°; Si7-O8-C9-C10 -56°; O8-C9-C10-C11 113°	0.41
4	C1-O2-C3-C4 178°; C5-C6-Si7-O8 113°; C6-Si7-O8-C9 -46°; Si7-O8-C9-C10 -59°; O8-C9-C10-C11 -64°	0.47